## Computed bond lengths and angles of CC[P@@](C)c1cc([C@@H](O)c2cnc(/C=N\O)c(S)n2)cs1 (isolated molecules, atoms numbered as in the SMILES, hydrogens last)

bond     length (Å)
C1-C2    1.524
C2-P3    1.846
P3-C4    1.837
P3-C5    1.812
C5:C6    1.372
C6:C7    1.424
C7-C8    1.512
C8-O9    1.408
C8-C10   1.512
C10:C11  1.384
C11:N12  1.334
N12:C13  1.336
C13-C14  1.459
C14=N15  1.291
N15-O16  1.361
C13:C17  1.418
C17-S18  1.756
C17:N19  1.324
C7:C20   1.366
C20:S21  1.710
S21:C5   1.725
N19:C10  1.337

angle      value (degrees)
C1-C2-P3   112.1
C2-P3-C4   99.2
C2-P3-C5   99.8
C4-P3-C5   101.0
P3-C5-C6   124.7
P3-C5-S21  125.2
C6-C5-S21  110.0
C5-C6-C7   113.7
C6-C7-C8   124.5
C6-C7-C20  111.9
C8-C7-C20  123.6
C7-C8-O9   112.1
C7-C8-C10  109.4
O9-C8-C10  110.4